## Computed interaction energies (gas phase, molecules kept rigid in the shapes that they have in contact, zero with the same shapes far apart, ±0.4 kJ/mol)

### CC(C)C(=O)O and hydrogen chloride (Cl), O···Cl

| distance (Å) | interaction energy (kJ/mol) |
| --- | --- |
| 2.78 | -10.3 |
| 2.98 | -24.0 |
| 3.18 | -27.0 |
| 3.38 | -25.4 |
| 3.58 | -22.1 |
| 3.88 | -16.9 |
| 4.18 | -12.6 |
| 4.68 | -7.8 |
| 5.18 | -5.0 |
| 6.18 | -2.3 |
| 7.18 | -1.2 |
| 9.18 | -0.5 |

### C#CC[C@@H]1CN1 and c1cnc[nH]1, N···H

| distance (Å) | interaction energy (kJ/mol) |
| --- | --- |
| 1.55 | -15.1 |
| 1.75 | -33.1 |
| 1.95 | -37.1 |
| 2.15 | -35.0 |
| 2.35 | -30.6 |
| 2.65 | -23.5 |
| 2.95 | -17.5 |
| 3.45 | -10.7 |
| 3.95 | -6.7 |
| 4.95 | -3.0 |
| 5.95 | -1.6 |
| 7.95 | -0.7 |

### bromide ([Br-]) and [SiH4], Br···Si

| distance (Å) | interaction energy (kJ/mol) |
| --- | --- |
| 2.85 | -23.5 |
| 3.05 | -32.2 |
| 3.25 | -34.2 |
| 3.45 | -32.9 |
| 3.65 | -30.0 |
| 3.95 | -24.9 |
| 4.25 | -20.2 |
| 4.75 | -14.0 |
| 5.25 | -9.8 |
| 6.25 | -5.1 |
| 7.25 | -3.3 |
| 9.25 | -1.7 |

### pyrrole (c1cc[nH]c1) and formaldehyde (C=O), H···O

| distance (Å) | interaction energy (kJ/mol) |
| --- | --- |
| 1.67 | -6.8 |
| 1.87 | -20.2 |
| 2.07 | -23.1 |
| 2.27 | -21.6 |
| 2.47 | -18.7 |
| 2.77 | -14.2 |
| 3.07 | -10.5 |
| 3.57 | -6.5 |
| 4.07 | -4.2 |
| 5.07 | -2.1 |
| 6.07 | -1.1 |
| 8.07 | -0.5 |

### C#CCCCN and thiophene (c1ccsc1), H···S

| distance (Å) | interaction energy (kJ/mol) |
| --- | --- |
| 2.65 | -12.1 |
| 2.85 | -18.1 |
| 3.05 | -19.5 |
| 3.25 | -18.6 |
| 3.45 | -16.7 |
| 3.75 | -13.4 |
| 4.05 | -10.4 |
| 4.55 | -6.7 |
| 5.05 | -4.2 |
| 6.05 | -1.8 |
| 7.05 | -0.9 |
| 9.05 | -0.3 |

### formamide (NC=O) and methylamine (CN), H···N

| distance (Å) | interaction energy (kJ/mol) |
| --- | --- |
| 1.60 | -17.6 |
| 1.80 | -35.8 |
| 2.00 | -39.9 |
| 2.20 | -37.7 |
| 2.40 | -33.0 |
| 2.70 | -25.3 |
| 3.00 | -18.6 |
| 3.50 | -10.9 |
| 4.00 | -6.4 |
| 5.00 | -2.4 |
| 6.00 | -1.0 |
| 8.00 | -0.2 |